Conformers of S[C@@H]1CC[C@@H](/C=N/[C@@]23CC[C@@H]4CCCC[C@]42NCN3)CS1 (calculated, gas phase, atoms numbered as in the SMILES, hydrogens last, ±0.1 kcal/mol):

conformer: shape, energy above the lowest (kcal/mol)
1: H22-S1-C2-C3 62°; C4-C5-C6-N7 70°; C6-N7-C8-C9 119°; S1 on C2 equatorial; C6 on C5 equatorial; C10 on C11 equatorial; N17 on C16 axial; C8 on C16 equatorial, 0.00
2: H22-S1-C2-C3 61°; C4-C5-C6-N7 64°; C6-N7-C8-C9 120°; S1 on C2 equatorial; C6 on C5 equatorial; C10 on C11 equatorial; N17 on C16 axial; C8 on C16 equatorial, 0.03
3: H22-S1-C2-C3 -65°; C4-C5-C6-N7 121°; C6-N7-C8-C9 120°; S1 on C2 equatorial; C6 on C5 equatorial; C10 on C11 equatorial; N17 on C16 axial; C8 on C16 equatorial, 0.73
4: H22-S1-C2-C3 -64°; C4-C5-C6-N7 -1°; C6-N7-C8-C9 117°; S1 on C2 equatorial; C6 on C5 equatorial; C10 on C11 equatorial; N17 on C16 axial; C8 on C16 equatorial, 1.06
5: H22-S1-C2-C3 -65°; C4-C5-C6-N7 -108°; C6-N7-C8-C9 127°; S1 on C2 equatorial; C6 on C5 equatorial; C10 on C11 equatorial; N17 on C16 axial; C8 on C16 equatorial, 1.58